Conformers, calculated (isolated molecules, atoms numbered as in the SMILES, hydrogens last, ±0.004 eV)

N#C[C@@](N)(CC1CCC1)c1ccc(F)cc1

{"conformer": "1", "shape": "C2-C3-N4-H17 58°; C2-C3-C5-C6 62°; C3-C5-C6-C7 79°; C2-C3-C10-C11 -11°", "energy_above_the_lowest_ev": 0.000}
{"conformer": "2", "shape": "C2-C3-N4-H17 60°; C2-C3-C5-C6 63°; C3-C5-C6-C7 -74°; C2-C3-C10-C11 -17°", "energy_above_the_lowest_ev": 0.012}
{"conformer": "3", "shape": "C2-C3-N4-H17 60°; C2-C3-C5-C6 -59°; C3-C5-C6-C7 -78°; C2-C3-C10-C11 -24°", "energy_above_the_lowest_ev": 0.025}
{"conformer": "4", "shape": "C2-C3-N4-H17 59°; C2-C3-C5-C6 173°; C3-C5-C6-C7 171°; C2-C3-C10-C11 144°", "energy_above_the_lowest_ev": 0.044}
{"conformer": "5", "shape": "C2-C3-N4-H17 -56°; C2-C3-C5-C6 178°; C3-C5-C6-C7 -180°; C2-C3-C10-C11 147°", "energy_above_the_lowest_ev": 0.060}

Oc1cccc(/C=C/Br)c1

{"conformer": "1", "shape": "H11-O1-C2-C3 0°; C5-C6-C7-C8 165°", "energy_above_the_lowest_ev": 0.000}
{"conformer": "2", "shape": "H11-O1-C2-C3 -1°; C5-C6-C7-C8 13°", "energy_above_the_lowest_ev": 0.002}
{"conformer": "3", "shape": "H11-O1-C2-C3 179°; C5-C6-C7-C8 17°", "energy_above_the_lowest_ev": 0.006}

17
Oc1cccc(/C=C/Br)c1 conformer 1, 0.000 eV
O 2.378 -0.836 1.619
C 1.104 -0.739 1.141
C 0.042 -1.436 1.711
C -1.229 -1.299 1.168
C -1.441 -0.473 0.072
C -0.377 0.234 -0.494
C -0.655 1.115 -1.635
C 0.171 2.055 -2.093
Br -0.278 3.149 -3.555
C 0.903 0.086 0.044
H 2.385 -1.432 2.371
H 0.209 -2.082 2.564
H -2.056 -1.841 1.603
H -2.433 -0.367 -0.346
H -1.620 0.994 -2.111
H 1.140 2.281 -1.677
H 1.758 0.590 -0.382

17
Oc1cccc(/C=C/Br)c1 conformer 2, 0.002 eV
O 1.636 2.739 -0.468
C 1.066 1.613 0.048
C 1.167 1.270 1.389
C 0.558 0.100 1.839
C -0.144 -0.716 0.969
C -0.253 -0.366 -0.383
C -0.998 -1.172 -1.359
C -1.842 -2.156 -1.047
Br -2.765 -3.131 -2.362
C 0.364 0.799 -0.835
H 2.079 3.216 0.236
H 1.716 1.903 2.074
H 0.642 -0.172 2.882
H -0.592 -1.628 1.336
H -0.855 -0.920 -2.402
H -2.078 -2.470 -0.044
H 0.299 1.091 -1.874

17
Oc1cccc(/C=C/Br)c1 conformer 3, 0.006 eV
O 2.889 0.343 -1.501
C 1.621 0.466 -1.016
C 0.854 1.524 -1.490
C -0.440 1.686 -1.012
C -0.976 0.808 -0.079
C -0.211 -0.264 0.388
C -0.720 -1.247 1.353
C -2.009 -1.437 1.633
Br -2.580 -2.724 2.876
C 1.096 -0.419 -0.082
H 3.312 -0.411 -1.087
H 1.280 2.202 -2.214
H -1.035 2.516 -1.367
H -1.976 0.969 0.297
H 0.016 -1.872 1.843
H -2.822 -0.896 1.177
H 1.700 -1.243 0.280